Acidities, calculated (gas phase, 298.15 K, ±0.5 kcal/mol):

CC(=O)c1nccc(CN)n1

ion formed: atom; deprotonation enthalpy (kcal/mol)
[CH2-]C(=O)c1nccc(CN)n1: C; 361.3
CC(=O)c1nccc(C[NH-])n1: N; 378.0

C#CCNC(=O)OCC1CC1

C#CC[N-]C(=O)OCC1CC1: N; 354.8
[C-]#CCNC(=O)OCC1CC1: C; 370.3

N#CCC=CCCN

N#C[CH-]C=CCCN: C; 355.3
N#CCC=CCC[NH-]: N; 383.0

CC(=C=O)CN

CC(=C=O)C[NH-]: N; 384.6